**Calculated enthalpies of isomers (gas phase, 298.15 K)**

C3H7BN2O3 (±1.7 kJ/mol):

isomer: relative enthalpy (kJ/mol)
C=CNC(=O)NB(O)O: 0
NC(=O)C/N=C/B(O)O: 139
N[C@H]1NC(=O)[C@@H]1B(O)O: 142
NC(=O)[C@H]1N[C@H]1B(O)O: 167
N#C[C@](O)(CN)B(O)O: 174

C12H12F3NO (±3 kJ/mol):

CCCC(=O)/N=C/c1ccc(C(F)(F)F)cc1: 0
N#CC[C@H](CO)Cc1ccc(C(F)(F)F)cc1: 3
C=CCNC(=O)Cc1ccc(C(F)(F)F)cc1: 4
N#C[C@H](CCO)Cc1ccc(C(F)(F)F)cc1: 10
N#CCC[C@H](CO)c1ccc(C(F)(F)F)cc1: 13
CC(=O)CC/N=C/c1ccc(C(F)(F)F)cc1: 21
CC(=O)C/C=N/Cc1ccc(C(F)(F)F)cc1: 41
C=C[C@H](O)N/C=C/c1ccc(C(F)(F)F)cc1: 95
C=C[C@H](O/C=C/C(F)(F)F)c1ccc(N)cc1: 119
C=C[C@H](O/C=C\c1ccc(N)cc1)C(F)(F)F: 122
C/N=C(\C[C@H]1CO1)c1ccc(C(F)(F)F)cc1: 157
C=C(C)C[C@H](N=O)c1ccc(C(F)(F)F)cc1: 244

C7H8O2 (±0.8 kJ/mol):

C=C/C=C/C(=O)[C@H]1CO1: 0
C=C/C=C\C(=O)[C@H]1CO1: 8